Bonds broken and formed, calculated (isolated molecules, 298.15 K, bond dissociation enthalpies in kcal/mol, ±0.5 kcal/mol)

N#CCOC=CC(F)F + hydrogen chloride, Cl → FC(F)C=COCCl + hydrogen cyanide, C#N: ΔH 7.6 kcal/mol
  broken: C-C in N#CCOC=CC(F)F 112.9, Cl-H in hydrogen chloride, Cl 103.0
  formed: C-Cl in FC(F)C=COCCl 82.0, C-H in hydrogen cyanide, C#N 126.3